Molecules relaxed and distorted, calculated positions (Å). Atoms in the order of the SMILES, hydrogens last

O=C(O)/C=C(/c1cccs1)C1CC1

Relaxed:
atom x y z
O1 -2.001 -2.560 1.076
C2 -2.384 -1.805 0.215
O3 -3.577 -1.978 -0.403
C4 -1.701 -0.620 -0.318
C5 -0.481 -0.188 0.074
C6 0.086 0.986 -0.600
C7 0.743 2.060 -0.049
C8 1.075 3.057 -1.000
C9 0.681 2.721 -2.266
S10 -0.102 1.203 -2.301
C11 0.299 -0.865 1.140
C12 1.736 -0.545 1.457
C13 1.410 -1.808 0.725
H14 -3.964 -2.767 -0.006
H15 -2.245 -0.073 -1.074
H16 0.949 2.138 1.007
H17 1.582 3.978 -0.760
H18 0.823 3.278 -3.176
H19 -0.299 -1.234 1.956
H20 2.024 -0.618 2.495
H21 2.233 0.229 0.895
H22 1.463 -2.752 1.241
H23 1.651 -1.840 -0.328

0.569 eV higher:
atom x y z
O1 -1.979 -2.542 1.080
C2 -2.381 -1.818 0.203
O3 -3.566 -1.966 -0.429
C4 -1.689 -0.610 -0.296
C5 -0.516 -0.145 0.036
C6 0.084 0.984 -0.585
C7 0.751 2.072 -0.064
C8 1.045 3.062 -0.974
C9 0.703 2.710 -2.305
S10 -0.116 1.178 -2.306
C11 0.311 -0.871 1.135
C12 1.703 -0.553 1.442
C13 1.447 -1.787 0.680
H14 -3.925 -2.798 0.013
H15 -2.219 -0.072 -1.063
H16 0.970 2.157 0.991
H17 1.557 3.994 -0.759
H18 0.830 3.262 -3.183
H19 -0.308 -1.241 1.953
H20 2.032 -0.687 2.491
H21 2.244 0.205 0.890
H22 1.434 -2.770 1.232
H23 1.671 -1.856 -0.329

CN(C)c1cc(Oc2ccccc2)on1

Relaxed:
atom x y z
C1 2.996 0.756 1.192
N2 2.057 0.321 2.209
C3 2.390 0.766 3.550
C4 0.724 0.400 1.878
C5 0.145 0.151 0.595
C6 -1.179 0.286 0.849
O7 -2.279 0.195 0.099
C8 -2.078 -0.291 -1.190
C9 -2.256 0.579 -2.252
C10 -2.110 0.094 -3.548
C11 -1.785 -1.240 -3.765
C12 -1.613 -2.098 -2.682
C13 -1.762 -1.628 -1.384
O14 -1.427 0.586 2.115
N15 -0.182 0.681 2.791
H16 2.994 1.845 1.064
H17 2.760 0.293 0.239
H18 3.995 0.442 1.484
H19 2.276 1.849 3.665
H20 1.733 0.278 4.266
H21 3.421 0.489 3.758
H22 0.614 -0.101 -0.337
H23 -2.507 1.611 -2.056
H24 -2.248 0.762 -4.386
H25 -1.671 -1.612 -4.773
H26 -1.368 -3.137 -2.848
H27 -1.637 -2.278 -0.529

0.897 eV higher:
atom x y z
C1 2.967 0.707 1.192
N2 2.070 0.371 2.184
C3 2.386 0.741 3.529
C4 0.711 0.400 1.868
C5 0.145 0.172 0.611
C6 -1.181 0.283 0.874
O7 -2.240 0.149 0.106
C8 -2.118 -0.275 -1.169
C9 -2.266 0.571 -2.224
C10 -2.125 0.101 -3.578
C11 -1.775 -1.219 -3.827
C12 -1.604 -2.128 -2.669
C13 -1.773 -1.659 -1.369
O14 -1.434 0.587 2.083
N15 -0.161 0.720 2.784
H16 2.998 1.846 1.085
H17 2.753 0.278 0.226
H18 4.010 0.436 1.517
H19 2.241 1.875 3.660
H20 1.743 0.260 4.287
H21 3.408 0.458 3.719
H22 0.613 -0.100 -0.354
H23 -2.495 1.576 -2.062
H24 -2.272 0.729 -4.371
H25 -1.699 -1.585 -4.783
H26 -1.387 -3.132 -2.857
H27 -1.621 -2.261 -0.528